Computed conformers (gas phase, atoms numbered as in the SMILES, hydrogens last, machine-learned potential, ±0.004 eV)

CO[C@H]1C[C@@H]2S[C@H](C(N)=O)C[C@H]12:

| conformer | shape | relative energy (eV) |
| --- | --- | --- |
| 1 | C1-O2-C3-C4 77°; S6-C7-C8-N9 13°; C7-C8-N9-H21 -3° | 0.000 |
| 2 | C1-O2-C3-C4 -177°; S6-C7-C8-N9 -26°; C7-C8-N9-H21 -180° | 0.127 |
| 3 | C1-O2-C3-C4 80°; S6-C7-C8-N9 -27°; C7-C8-N9-H21 -179° | 0.136 |
| 4 | C1-O2-C3-C4 -47°; S6-C7-C8-N9 14°; C7-C8-N9-H21 -8° | 0.138 |

CO[C@H]1C[C@@H]2S[C@H](C(N)=O)C[C@@H]12:

| conformer | shape | relative energy (eV) |
| --- | --- | --- |
| 1 | C1-O2-C3-C4 -176°; S6-C7-C8-N9 -13°; C7-C8-N9-H21 7° | 0.000 |
| 2 | C1-O2-C3-C4 -176°; S6-C7-C8-N9 72°; C7-C8-N9-H21 -16° | 0.025 |
| 3 | C1-O2-C3-C4 81°; S6-C7-C8-N9 -15°; C7-C8-N9-H21 8° | 0.028 |
| 4 | C1-O2-C3-C4 82°; S6-C7-C8-N9 73°; C7-C8-N9-H21 -167° | 0.048 |

CO[C@H]1C[C@H]2S[C@@H](O)CC[C@@]2(Cc2ncc(C#N)cn2)C1:

| conformer | shape | relative energy (eV) |
| --- | --- | --- |
| 1 | C1-O2-C3-C4 167°; S6-C7-O8-H30 78°; C10-C11-C12-C13 58°; C11-C12-C13-N14 87°; C4 on C5 axial; O8 on C7 axial; C12 on C11 axial; C21 on C11 equatorial | 0.000 |
| 2 | C1-O2-C3-C4 81°; S6-C7-O8-H30 75°; C10-C11-C12-C13 -72°; C11-C12-C13-N14 -92°; hydrogen bond O8-H···O2 1.94 Å | 0.009 |
| 3 | C1-O2-C3-C4 173°; S6-C7-O8-H30 70°; C10-C11-C12-C13 -73°; C11-C12-C13-N14 -92°; hydrogen bond O8-H···O2 1.94 Å | 0.020 |
| 4 | C1-O2-C3-C4 82°; S6-C7-O8-H30 73°; C10-C11-C12-C13 172°; C11-C12-C13-N14 -90°; C4 on C5 axial; O8 on C7 axial; C12 on C11 axial; C21 on C11 equatorial; hydrogen bond O8-H···O2 2.06 Å | 0.052 |
| 5 | C1-O2-C3-C4 174°; S6-C7-O8-H30 67°; C10-C11-C12-C13 173°; C11-C12-C13-N14 -90°; C4 on C5 axial; O8 on C7 axial; C12 on C11 axial; C21 on C11 equatorial; hydrogen bond O8-H···O2 2.08 Å | 0.055 |

CO[C@H]1C[C@H]2SCC[C@@H](S(C)(=O)=O)[C@@]2(C)[C@H]1[N+](=O)[O-]:

| conformer | shape | relative energy (eV) |
| --- | --- | --- |
| 1 | C1-O2-C3-C4 165°; C8-C9-S10-C11 -37°; C14-C16-N17-O18 -146° | 0.000 |
| 2 | C1-O2-C3-C4 165°; C8-C9-S10-C11 40°; C14-C16-N17-O18 37° | 0.010 |
| 3 | C1-O2-C3-C4 70°; C8-C9-S10-C11 39°; C14-C16-N17-O18 -136° | 0.078 |
| 4 | C1-O2-C3-C4 164°; C8-C9-S10-C11 -69°; C14-C16-N17-O18 -149° | 0.081 |
| 5 | C1-O2-C3-C4 67°; C8-C9-S10-C11 -120°; C14-C16-N17-O18 -134° | 0.116 |